# Conformers, calculated (isolated molecules, atoms numbered as in the SMILES, hydrogens last, ±0.004 eV)

## NC(=O)C(=C=O)CBr

conformer: shape | energy above the lowest (eV)
1: H9-N1-C2-O3 -154°; N1-C2-C4-C5 -172°; C2-C4-C7-Br8 -74° | 0.000
2: H9-N1-C2-O3 9°; N1-C2-C4-C5 -14°; C2-C4-C7-Br8 -86° | 0.045

## COC(=O)CO[SiH2]C1CCC1

1: C1-O2-C3-O4 -1°; O2-C3-C5-O6 171°; C3-C5-O6-Si7 58°; C5-O6-Si7-C8 -112°; O6-Si7-C8-C9 -68° | 0.000
2: C1-O2-C3-O4 1°; O2-C3-C5-O6 -175°; C3-C5-O6-Si7 -74°; C5-O6-Si7-C8 139°; O6-Si7-C8-C9 -56° | 0.015
3: C1-O2-C3-O4 1°; O2-C3-C5-O6 -176°; C3-C5-O6-Si7 -76°; C5-O6-Si7-C8 142°; O6-Si7-C8-C9 45° | 0.015
4: C1-O2-C3-O4 0°; O2-C3-C5-O6 -177°; C3-C5-O6-Si7 -88°; C5-O6-Si7-C8 62°; O6-Si7-C8-C9 -74° | 0.021
5: C1-O2-C3-O4 -1°; O2-C3-C5-O6 171°; C3-C5-O6-Si7 97°; C5-O6-Si7-C8 -119°; O6-Si7-C8-C9 75° | 0.046